Calculated enthalpies of homolysis (gas phase, 298.15 K, ±0.6 kcal/mol):

CC(=O)NC1COC(=O)C1S

{"bond": "C-C", "radicals_formed": "[CH3] + O=[C]NC1COC(=O)C1S", "enthalpy_of_homolysis_kcal_per_mol": 90.0}
{"bond": "C-N", "radicals_formed": "C[C]=O + [NH]C1COC(=O)C1S", "enthalpy_of_homolysis_kcal_per_mol": 98.2}
{"bond": "C-N", "radicals_formed": "CC([NH])=O + O=C1OC[CH]C1S", "enthalpy_of_homolysis_kcal_per_mol": 95.7}
{"bond": "C-S", "radicals_formed": "CC(=O)NC1[CH]C(=O)OC1 + [SH]", "enthalpy_of_homolysis_kcal_per_mol": 71.4}
{"bond": "C-H", "radicals_formed": "[CH2]C(=O)NC1COC(=O)C1S + [H]", "enthalpy_of_homolysis_kcal_per_mol": 100.4}
{"bond": "N-H", "radicals_formed": "CC(=O)[N]C1COC(=O)C1S + [H]", "enthalpy_of_homolysis_kcal_per_mol": 109.1}
{"bond": "C-H", "radicals_formed": "CC(=O)N[C]1COC(=O)C1S + [H]", "enthalpy_of_homolysis_kcal_per_mol": 93.3}
{"bond": "C-H", "radicals_formed": "CC(=O)NC1[CH]OC(=O)C1S + [H]", "enthalpy_of_homolysis_kcal_per_mol": 99.5}
{"bond": "C-H", "radicals_formed": "CC(=O)NC1COC(=O)[C]1S + [H]", "enthalpy_of_homolysis_kcal_per_mol": 85.2}
{"bond": "S-H", "radicals_formed": "CC(=O)NC1COC(=O)C1[S] + [H]", "enthalpy_of_homolysis_kcal_per_mol": 89.4}

CC(=O)OC1C(=O)OCC1Cc1ccccc1

{"bond": "C-C", "radicals_formed": "[CH3] + O=[C]OC1C(=O)OCC1Cc1ccccc1", "enthalpy_of_homolysis_kcal_per_mol": 96.1}
{"bond": "C-O", "radicals_formed": "C[C]=O + [O]C1C(=O)OCC1Cc1ccccc1", "enthalpy_of_homolysis_kcal_per_mol": 99.7}
{"bond": "C-O", "radicals_formed": "CC([O])=O + O=C1[CH]C(Cc2ccccc2)CO1", "enthalpy_of_homolysis_kcal_per_mol": 82.4}
{"bond": "C-C", "radicals_formed": "CC(=O)OC1[CH]COC1=O + [CH2]c1ccccc1", "enthalpy_of_homolysis_kcal_per_mol": 77.6}
{"bond": "C-C", "radicals_formed": "[CH2]C1COC(=O)C1OC(C)=O + [c]1ccccc1", "enthalpy_of_homolysis_kcal_per_mol": 103.7}
{"bond": "C-H", "radicals_formed": "[CH2]C(=O)OC1C(=O)OCC1Cc1ccccc1 + [H]", "enthalpy_of_homolysis_kcal_per_mol": 98.8}
{"bond": "C-H", "radicals_formed": "CC(=O)O[C]1C(=O)OCC1Cc1ccccc1 + [H]", "enthalpy_of_homolysis_kcal_per_mol": 92.1}
{"bond": "C-H", "radicals_formed": "CC(=O)OC1C(=O)O[CH]C1Cc1ccccc1 + [H]", "enthalpy_of_homolysis_kcal_per_mol": 96.9}
{"bond": "C-H", "radicals_formed": "CC(=O)OC1[C](Cc2ccccc2)COC1=O + [H]", "enthalpy_of_homolysis_kcal_per_mol": 96.9}
{"bond": "C-H", "radicals_formed": "CC(=O)OC1C(=O)OCC1[CH]c1ccccc1 + [H]", "enthalpy_of_homolysis_kcal_per_mol": 88.4}
{"bond": "C-H", "radicals_formed": "CC(=O)OC1C(=O)OCC1Cc1[c]cccc1 + [H]", "enthalpy_of_homolysis_kcal_per_mol": 112.3}
{"bond": "C-H", "radicals_formed": "CC(=O)OC1C(=O)OCC1Cc1c[c]ccc1 + [H]", "enthalpy_of_homolysis_kcal_per_mol": 112.7}
{"bond": "C-H", "radicals_formed": "CC(=O)OC1C(=O)OCC1Cc1cc[c]cc1 + [H]", "enthalpy_of_homolysis_kcal_per_mol": 112.1}